**Deprotonation enthalpy by substituent (computed, gas phase, 298.15 K, from a machine-learned potential, ±0.02 eV)**

substituent: molecule, product, deprotonation enthalpy (eV)
- cyano: CS(=O)(=O)CNCC#N, CS(=O)(=O)CN[CH-]C#N, 15.647
- carboxy: CS(=O)(=O)CNCC(=O)O, CS(=O)(=O)CN[CH-]C(=O)O, 15.438
- nitro: CS(=O)(=O)CNC[N+](=O)[O-], CS(=O)(=O)CN[CH-][N+](=O)[O-], 14.812
- methoxycarbonyl: COC(=O)CNCS(C)(=O)=O, COC(=O)[CH-]NCS(C)(=O)=O, 15.474
- acetyl: CC(=O)CNCS(C)(=O)=O, CC(=O)[CH-]NCS(C)(=O)=O, 15.301